Electron affinities of radicals (computed, isolated molecules, 298.15 K, ±2 kJ/mol):

radical: anion, electron affinity (kJ/mol)
- N#C[CH]OC(=O)CBr: N#C[CH-]OC(=O)CBr, 194.0
- N#C[CH]OC(=O)CC#N: N#C[CH-]OC(=O)CC#N, 213.3
- N#CCOC(=O)[CH]Br: N#CCOC(=O)[CH-]Br, 246.4
- N#C[CH]C(=O)OCC#N: N#C[CH-]C(=O)OCC#N, 321.2